Calculated bonds broken and formed (isolated molecules, 298.15 K, bond dissociation enthalpies in kcal/mol, ±0.5 kcal/mol)

CCC(C)(C)P(C)C + C → CCC(C)(C)C + CPC
Broken: C-P in CCC(C)(C)P(C)C 66.7, C-H in C 104.7
Formed: C-C in CCC(C)(C)C 87.0, P-H in CPC 80.1
ΔH = 171.4 - 167.1 = 4.3 kcal/mol